**Calculated vibrations (gas phase, harmonic)**

O=C/C=C/C=N\F, C4H4FNO:

Harmonic vibrations (cm^-1): 76, 123, 158, 232, 277, 416, 509, 539, 738, 839, 888, 933, 1011, 1019, 1104, 1180, 1247, 1308, 1317, 1413, 1636, 1689, 1751, 2948, 3184, 3185, 3209
Zero-point energy: 2.041 eV
Entropy at 298.15 K (vibrations below 60 cm^-1 counted as 60): 350.6 J/(mol K)
Rotational constants (GHz): 12.086, 0.985, 0.911

O=C/C=C\C=N\F, C4H4FNO:

Harmonic vibrations (cm^-1): 74, 137, 140, 235, 274, 446, 446, 536, 763, 831, 930, 963, 990, 1018, 1024, 1128, 1244, 1290, 1428, 1450, 1607, 1665, 1751, 2963, 3178, 3195, 3214
Zero-point energy: 2.041 eV
Entropy at 298.15 K (vibrations below 60 cm^-1 counted as 60): 351.7 J/(mol K)
Rotational constants (GHz): 6.285, 1.369, 1.124

C=C(C)c1cccc(/C=C\CC#N)c1, C13H13N:

Harmonic vibrations (cm^-1): 37, 48, 50, 98, 117, 152, 205, 221, 244, 298, 354, 370, 384, 415, 459, 465, 506, 532, 550, 615, 661, 703, 715, 739, 766, 822, 895, 915, 917, 931, 932, 962, 966, 992, 998, 1016, 1025, 1046, 1068, 1111, 1142, 1190, 1211, 1233, 1276, 1300, 1330, 1347, 1356, 1418, 1434, 1436, 1462, 1473, 1492, 1506, 1524, 1623, 1647, 1683, 1695, 2292, 3035, 3062, 3098, 3112, 3132, 3152, 3155, 3178, 3185, 3191, 3202, 3205, 3240
Zero-point energy: 6.033 eV
Entropy at 298.15 K (vibrations below 60 cm^-1 counted as 60): 479.8 J/(mol K)
Rotational constants (GHz): 0.858, 0.573, 0.367

NS(=O)(=O)c1oc(S)nc1NC(=O)c1cnccn1, C8H7N5O4S2:

Harmonic vibrations (cm^-1): 28, 37, 63, 83, 107, 110, 135, 164, 176, 207, 216, 231, 284, 292, 306, 331, 382, 390, 404, 450, 470, 487, 518, 528, 553, 609, 623, 629, 685, 699, 716, 727, 741, 785, 810, 880, 903, 918, 935, 977, 993, 1001, 1039, 1068, 1113, 1127, 1172, 1182, 1194, 1202, 1220, 1266, 1294, 1318, 1350, 1438, 1443, 1503, 1522, 1578, 1583, 1591, 1628, 1655, 1757, 2724, 3186, 3202, 3216, 3486, 3570, 3631
Zero-point energy: 4.640 eV
Entropy at 298.15 K (vibrations below 60 cm^-1 counted as 60): 552.0 J/(mol K)
Rotational constants (GHz): 0.543, 0.187, 0.149

CSc1conc1S[C@@](C)(CCl)CS(=O)(=O)N[C@H]1CNOC1, C11H18ClN3O4S3:

Harmonic vibrations (cm^-1): 15, 16, 21, 40, 44, 58, 60, 75, 95, 102, 130, 140, 155, 165, 172, 182, 231, 240, 248, 260, 262, 302, 310, 337, 343, 353, 371, 393, 427, 462, 470, 487, 515, 554, 562, 585, 589, 658, 692, 698, 723, 754, 771, 794, 847, 867, 876, 881, 887, 894, 920, 924, 926, 942, 980, 983, 989, 997, 998, 1056, 1074, 1078, 1094, 1124, 1135, 1155, 1170, 1173, 1184, 1242, 1251, 1257, 1268, 1284, 1290, 1309, 1320, 1335, 1339, 1347, 1356, 1366, 1393, 1422, 1444, 1454, 1465, 1472, 1474, 1486, 1490, 1501, 1503, 1508, 1509, 1590, 3007, 3050, 3051, 3073, 3075, 3103, 3111, 3133, 3134, 3137, 3142, 3149, 3152, 3153, 3179, 3272, 3410, 3553
Zero-point energy: 8.343 eV
Entropy at 298.15 K (vibrations below 60 cm^-1 counted as 60): 690.9 J/(mol K)
Rotational constants (GHz): 0.302, 0.115, 0.099

O=[N+]([O-])c1ccc(Cc2ccccc2)cc1, C13H11NO2:

Harmonic vibrations (cm^-1): 4, 16, 43, 54, 112, 181, 225, 278, 295, 343, 397, 409, 417, 474, 483, 528, 592, 627, 641, 654, 700, 712, 751, 756, 819, 832, 851, 859, 868, 875, 923, 948, 985, 988, 997, 1006, 1019, 1036, 1050, 1100, 1120, 1134, 1173, 1196, 1199, 1201, 1224, 1231, 1302, 1336, 1342, 1355, 1368, 1387, 1447, 1481, 1491, 1533, 1534, 1585, 1634, 1648, 1655, 1655, 3040, 3084, 3171, 3173, 3187, 3188, 3189, 3197, 3209, 3235, 3236
Zero-point energy: 5.765 eV
Entropy at 298.15 K (vibrations below 60 cm^-1 counted as 60): 478.2 J/(mol K)
Rotational constants (GHz): 1.453, 0.231, 0.221